Calculated electron affinities of radicals (gas phase, 298.15 K, from a machine-learned potential, ±0.02 eV)

radical: anion; electron affinity (eV)
[CH2]C(=O)Cc1ccno1: [CH2-]C(=O)Cc1ccno1; 2.323
CC(=O)[CH]c1ccno1: CC(=O)[CH-]c1ccno1; 2.435